**Geometry (computed, gas phase, Å, at the energy minimum)**

16
C6H8N2
C 0.7009 -0.2295 -0.1786
H -0.0042 -2.6712 -1.0727
H 2.8678 0.8013 0.8300
C -0.2874 1.6230 0.9528
C -0.5789 -0.6956 -0.4531
N -1.5197 1.1915 0.7023
H -2.6692 -0.2762 -0.1680
H -0.2009 2.5487 1.5113
H -1.7480 -2.4179 -0.9713
H 1.5685 -0.7813 -0.5221
C -0.8030 -1.9520 -1.2437
C -1.6546 0.0557 0.0155
C 0.8659 0.9511 0.5396
H -0.8345 -1.7377 -2.3124
N 2.1309 1.4853 0.7888
H 2.1662 2.1048 1.5815
SMILES: Cc1cncc(N)c1

20
C7H9NO2S
C -0.3290 -1.0369 1.3582
H 1.3736 2.4119 1.0277
O 2.8548 0.4127 -0.2345
O 2.5637 -0.7465 1.9530
C -1.9989 -1.1423 -0.1874
H 2.7934 2.0767 2.0598
H 0.0346 -1.2899 2.3450
N -1.5631 -1.4292 1.0409
H -3.0077 -1.4671 -0.4143
C -1.2578 -0.4761 -1.1656
C 1.8139 1.7241 1.7438
S 2.0954 0.1682 0.9559
H -2.9029 -0.1657 -2.5070
H -1.5668 -1.0788 -3.1982
H -1.4161 0.6606 -2.9794
C 0.4804 -0.3425 0.4658
C -1.8183 -0.2487 -2.5382
H 0.6633 0.4557 -1.5146
H 1.1664 1.5754 2.6032
C 0.0210 -0.0613 -0.8138
SMILES: Cc1cncc(S(C)(=O)=O)c1

14
C6H3ClF3N
H -0.9325 1.0893 1.4443
F -2.2000 -1.0734 -1.5719
C -1.8920 -0.7889 -0.3044
C 1.1402 1.0913 0.8700
C 0.5116 -0.7535 -1.0079
Cl 1.6189 2.2673 2.0343
F -2.7912 0.0907 0.1442
C 2.0867 0.5501 0.0056
H 0.2849 -1.4857 -1.7704
H 3.1194 0.8655 0.0681
C -0.1796 0.6818 0.7866
C -0.4922 -0.2632 -0.1802
F -2.0555 -1.9143 0.4020
N 1.7813 -0.3571 -0.9203
SMILES: FC(F)(F)c1cncc(Cl)c1